Computed reaction enthalpies from bond strengths (isolated molecules, 298.15 K, bond dissociation enthalpies in kcal/mol, machine-learned potential, ±0.6 kcal/mol)

CC(C)(C)C1CC(CO)CO1 + ClCl -> CC(C)(CCl)C1CC(CO)CO1 + Cl
Broken: C-H in CC(C)(C)C1CC(CO)CO1 102.4, Cl-Cl in ClCl 57.8
Formed: C-Cl in CC(C)(CCl)C1CC(CO)CO1 85.3, H-Cl in Cl 103.0
ΔH = 160.2 - 188.3 = -28.1 kcal/mol